Conformers of CC(C)C=C=C[Si](C)(C)C (computed, isolated molecules, atoms numbered as in the SMILES, hydrogens last, machine-learned potential, ±0.4 kJ/mol):

| conformer | shape | energy above the lowest (kJ/mol) |
| --- | --- | --- |
| 1 | C1-C2-C4-C5 0°; C5-C6-Si7-C8 0° | 0.0 |
| 2 | C1-C2-C4-C5 121°; C5-C6-Si7-C8 124° | 0.0 |
| 3 | C1-C2-C4-C5 3°; C5-C6-Si7-C8 3° | 0.6 |
| 4 | C1-C2-C4-C5 123°; C5-C6-Si7-C8 -4° | 1.4 |